Tautomers, calculated (isolated molecules, 298.15 K, machine-learned potential, ±1.5 kJ/mol):

tautomer A,tautomer B,ΔH (A to B) (kJ/mol),ΔG (A to B) (kJ/mol)
N#CCOCC(=O)O,N#CCOC=C(O)O,104.9,102.4
Oc1ccc(O)o1,O=C1CC=C(O)O1,-65.8,-64.5
Oc1ccc(O)o1,O=C1CCC(=O)O1,-153.6,-151.8
CC(C)Nc1nnsn1,CC(C)N=c1nns[nH]1,115.7,114.2
O=C(OCF)C(O)S,O=C(S)C(O)OCF,18.6,19.7
O=C(OCF)C(O)S,OC(=S)C(O)OCF,41.4,45.2
O=C(OCF)C(O)S,OC(S)=C(O)OCF,100.0,99.9
CC(=O)C=[N+]=[N-],C=C(O)C=[N+]=[N-],66.9,67.9
CSc1cccc(C)n1,C=C1C=CC=C(SC)N1,106.8,106.9
CC(C)NC(N)=O,CC(C)NC(=N)O,61.8,62.6
CC(C)NC(N)=O,CC(C)N=C(N)O,63.4,64.4
CC(=O)n1ncnc1O,CC(=O)n1nc[nH]c1=O,-7.3,-8.8
CC(=O)n1ncnc1O,C=C(O)n1ncnc1O,87.0,87.6
CC(=O)n1ncnc1O,C=C(O)n1nc[nH]c1=O,53.4,54.3
CC(=O)n1ncnc1O,CC(=O)n1[nH]cnc1=O,31.6,27.7
CSc1nnn[nH]1,CSc1nn[nH]n1,-1.3,-0.6
O=C(O)CSCS,OC(O)=CSCS,85.5,84.1
O=Cc1ccccc1O,O=CC1C=CC=CC1=O,122.1,116.2
O=Cc1ccccc1O,O=CC1=CC=CCC1=O,108.2,100.9